**Computed electron affinities of radicals (isolated molecules, 298.15 K, ±0.6 kcal/mol)**

radical,anion,electron affinity (kcal/mol)
O=[N+]([O-])C1=C[N]c2cc(F)ccc21,O=[N+]([O-])c1c[n-]c2cc(F)ccc12,84.0